**Geometry and vibrations of FC(F)(F)c1ccc(Cc2ccccc2)nc1, C13H10F3N (computed, gas phase, Å, at the energy minimum)**

Frequencies (harmonic, cm-1): 7, 21, 31, 36, 100, 159, 192, 231, 264, 337, 361, 386, 410, 420, 425, 477, 499, 582, 585, 616, 628, 645, 656, 711, 748, 761, 790, 830, 852, 861, 878, 925, 947, 967, 990, 995, 1007, 1018, 1036, 1050, 1097, 1103, 1148, 1166, 1175, 1178, 1200, 1207, 1224, 1256, 1282, 1316, 1341, 1344, 1364, 1369, 1423, 1482, 1489, 1532, 1535, 1617, 1633, 1651, 1659, 3058, 3113, 3169, 3179, 3188, 3191, 3197, 3201, 3206, 3208
Zero-point energy: 127.1 kcal/mol
Entropy at 298.15 K (vibrations below 60 cm^-1 counted as 60): 494.9 J/(mol K)
Rotational constants (GHz): 1.200, 0.198, 0.195

27
C13H10F3N
C -1.4906 -1.0971 -0.6859
C -1.5151 -2.4889 -0.7033
C 2.8877 2.8368 1.8485
H 0.4966 -1.1359 1.9918
H -0.9118 -3.0377 -3.9935
N -0.4728 1.7467 0.5588
H -1.9442 -1.0346 1.4006
H 0.6009 3.5024 0.4950
C -1.0420 -1.1056 -3.0612
C -1.0720 -2.4977 -3.0713
H -0.8579 -0.5624 -3.9774
C -1.3092 -3.1881 -1.8898
F 2.7545 4.0795 1.3818
C -1.7097 -0.3328 0.5999
H -1.3364 -4.2687 -1.8883
C 1.6952 1.9850 1.5469
F 3.1062 2.9262 3.1680
C -0.4983 0.4774 0.9728
C 1.6701 0.6614 1.9786
H -1.7037 -3.0307 0.2149
H -2.5490 0.3525 0.4887
F 4.0041 2.3255 1.3112
C 0.6088 2.4792 0.8433
C -1.2497 -0.4102 -1.8774
H 2.5027 0.2481 2.5309
H -1.2224 0.6715 -1.8675
C 0.5579 -0.1017 1.6839